# Isomers, calculated (isolated molecules, 298.15 K)

## C8H16N2O2Si (±0.2 kcal/mol)

isomer	relative enthalpy (kcal/mol)
C=C[C@H](N/C=C/[N+](=O)[O-])[Si](C)(C)C	3.9
C=C[C@H](N/C=C\[N+](=O)[O-])[Si](C)(C)C	0.0

## C4H2Cl2N2 (±0.4 kcal/mol)

isomer	relative enthalpy (kcal/mol)
Clc1ccc(Cl)nn1	24.1
Clc1cnc(Cl)cn1	5.1
Clc1cnc(Cl)nc1	3.2
Clc1ccnc(Cl)n1	0.0

## C7H7NO3 (±0.5 kcal/mol)

isomer	relative enthalpy (kcal/mol)
CC(=O)c1cc([C@H]2CO2)no1	65.1
C=Cc1cc(C(=O)OC)on1	46.0
O=C(O)c1cc(C2CC2)on1	41.6
CC(=O)c1ccc(C(N)=O)o1	0.0

## C7H13NO2 (±0.2 kcal/mol)

isomer	relative enthalpy (kcal/mol)
C[C@H]1CCC[C@H](C(N)=O)O1	1.8
C[C@H]1CCC[C@@H](C(N)=O)O1	0.0

## C8H14N2Si (±0.5 kcal/mol)

isomer	relative enthalpy (kcal/mol)
NC[C@H](C[SiH3])c1ccncc1	28.9
C[Si](C)(C)/N=C/C=C/CC#N	9.8
C[Si](C)(C)[C@H](C#N)CCC#N	0.0

## C8H8N2O2 (±0.5 kcal/mol)

isomer	relative enthalpy (kcal/mol)
O=C(Oc1ccnnc1)C1CC1	5.8
CC(=O)/C(=N/O)c1ccccn1	0.0